Computed enthalpies of isomers of C6H8F2N2O (isolated molecules, 298.15 K, machine-learned potential, ±0.5 kcal/mol)

isomer	relative enthalpy (kcal/mol)
CC(=O)N/N=C/C=C/C(F)F	24.8
CC(=O)C[C@](N)(C#N)C(F)F	5.6
CC(=O)N/C=C\C=N\C(F)F	0.0